Conformers, computed (gas phase, atoms numbered as in the SMILES, hydrogens last, from a machine-learned potential, ±0.1 kcal/mol):

**COc1[nH]cc(C(F)F)c1C#N**

| conformer | shape | ΔE (kcal/mol) |
| --- | --- | --- |
| 1 | C1-O2-C3-N4 177°; C5-C6-C7-F8 -108° | 0.00 |
| 2 | C1-O2-C3-N4 -179°; C5-C6-C7-F8 122° | 0.86 |
| 3 | C1-O2-C3-N4 -3°; C5-C6-C7-F8 -13° | 3.81 |
| 4 | C1-O2-C3-N4 -1°; C5-C6-C7-F8 122° | 4.93 |

**C=C[C@H](CO)C[C@@H](C=C)B(O)O**

| conformer | shape | ΔE (kcal/mol) |
| --- | --- | --- |
| 1 | C1-C2-C3-C4 -118°; C2-C3-C4-O5 171°; C3-C4-O5-H19 175°; C2-C3-C6-C7 -177°; C3-C6-C7-C8 164° | 0.00 |
| 2 | C1-C2-C3-C4 -111°; C2-C3-C4-O5 59°; C3-C4-O5-H19 59°; C2-C3-C6-C7 -57°; C3-C6-C7-C8 -180° | 0.16 |
| 3 | C1-C2-C3-C4 -107°; C2-C3-C4-O5 66°; C3-C4-O5-H19 -177°; C2-C3-C6-C7 -57°; C3-C6-C7-C8 -178° | 0.19 |
| 4 | C1-C2-C3-C4 -116°; C2-C3-C4-O5 -56°; C3-C4-O5-H19 168°; C2-C3-C6-C7 77°; C3-C6-C7-C8 174°; hydrogen bond O11-H···O5 1.87 Å | 2.65 |
| 5 | C1-C2-C3-C4 -117°; C2-C3-C4-O5 176°; C3-C4-O5-H19 71°; C2-C3-C6-C7 -55°; C3-C6-C7-C8 -54° | 2.85 |